Geometry, calculated (gas phase, Å, at the energy minimum)

c1cc(-c2cnn[nH]2)ccn1, C7H6N4

17
c1cc(-c2cnn[nH]2)ccn1
C 2.0528 -0.2656 1.5170
C 0.6784 -0.2480 1.3266
C 0.1774 -0.0012 0.0493
C -1.2604 0.0325 -0.1907
C -2.3361 0.3343 0.6125
N -3.4784 0.2285 -0.1164
N -3.1736 -0.1304 -1.3299
N -1.8389 -0.2407 -1.3845
C 1.0999 0.2160 -0.9731
C 2.4561 0.1695 -0.6773
N 2.9442 -0.0657 0.5423
H 2.4607 -0.4569 2.5008
H 0.0109 -0.4391 2.1545
H -2.3513 0.6396 1.6426
H -1.4078 -0.5559 -2.2356
H 0.7799 0.4463 -1.9802
H 3.1864 0.3369 -1.4578

Rotational constants (GHz): 3.799, 0.672, 0.580

Cl[C@@H]1C=C(Oc2ccccc2)C1, C10H9ClO

21
Cl[C@@H]1C=C(Oc2ccccc2)C1
Cl 1.2154 -3.8909 -1.8602
C 0.3528 -3.1847 -0.4550
C -0.1258 -1.7725 -0.6273
C 0.6524 -1.3512 0.3838
O 0.8600 -0.2010 1.0457
C 0.1741 0.9005 0.5445
C 0.4653 1.3868 -0.7221
C -0.2069 2.5142 -1.1789
C -1.1500 3.1450 -0.3733
C -1.4215 2.6469 0.8959
C -0.7596 1.5155 1.3620
C 1.2869 -2.6765 0.6831
H -0.3837 -3.9234 -0.1558
H -0.8375 -1.3194 -1.2965
H 1.2044 0.8869 -1.3314
H 0.0124 2.9033 -2.1629
H -1.6673 4.0227 -0.7321
H -2.1514 3.1353 1.5253
H -0.9539 1.1097 2.3439
H 1.0898 -3.0921 1.6701
H 2.3439 -2.7550 0.4412

Rotational constants (GHz): 2.249, 0.375, 0.344

CN(C(=O)Oc1cccc2cccnc12)c1c[nH]cn1, C14H12N4O2

32
CN(C(=O)Oc1cccc2cccnc12)c1c[nH]cn1
C 1.6554 -1.8709 1.6143
N 0.6172 -1.9688 0.5928
C 0.4395 -0.9906 -0.3259
O -0.4376 -0.9293 -1.1522
O 1.4499 -0.0656 -0.2355
C 1.1599 1.1541 -0.8051
C 1.8760 1.5923 -1.8815
C 1.6188 2.8722 -2.4229
C 0.6502 3.6765 -1.8840
C -0.0975 3.2367 -0.7642
C -1.1069 4.0169 -0.1554
C -1.7727 3.5183 0.9313
C -1.4241 2.2373 1.4153
N -0.4959 1.4761 0.8824
C 0.1601 1.9633 -0.2036
C -0.2195 -3.0937 0.5652
C -1.2976 -3.3613 -0.2412
N -1.7245 -4.6072 0.1685
C -0.9150 -5.0166 1.1685
N 0.0123 -4.1250 1.4365
H 2.6391 -2.0664 1.1910
H 1.4405 -2.6138 2.3723
H 1.6414 -0.8749 2.0451
H 2.6272 0.9468 -2.3121
H 2.1900 3.2074 -3.2767
H 0.4446 4.6525 -2.3025
H -1.3382 4.9950 -0.5560
H -2.5512 4.0827 1.4231
H -1.9372 1.8325 2.2791
H -1.7686 -2.8019 -1.0223
H -2.5024 -5.1125 -0.2118
H -1.0332 -5.9618 1.6675

Rotational constants (GHz): 0.781, 0.196, 0.179

CC(=O)N1CCCC1=O, C6H9NO2

18
CC(=O)N1CCCC1=O
C -0.6138 -2.2176 -1.4040
C 0.1312 -0.9184 -1.4532
O 0.7733 -0.5560 -2.4156
N 0.0871 -0.0920 -0.3277
C 0.8166 1.1763 -0.3417
C 0.8319 1.5813 1.1315
C -0.4580 0.9807 1.6776
C -0.6864 -0.2486 0.8215
O -1.4150 -1.1776 1.0735
H -0.4103 -2.7448 -2.3297
H -1.6803 -2.0382 -1.2899
H -0.3079 -2.8076 -0.5439
H 1.8034 1.0281 -0.7683
H 0.2866 1.9000 -0.9627
H 0.8971 2.6581 1.2593
H 1.6901 1.1264 1.6244
H -1.3109 1.6441 1.5211
H -0.4348 0.7058 2.7278

Rotational constants (GHz): 2.661, 1.536, 1.007

CC(C)(C)[C@@H]1CCCC[C@@H]1NCc1ccccc1, C17H27N

45
CC(C)(C)[C@@H]1CCCC[C@@H]1NCc1ccccc1
C 0.1818 0.3282 2.7949
C -0.9623 -0.2420 1.9542
C -1.9518 -0.9343 2.8975
C -1.6992 0.9125 1.2761
C -0.4943 -1.2755 0.8938
C 0.4531 -2.3460 1.4476
C 0.6652 -3.4759 0.4429
C 1.1724 -2.9438 -0.8925
C 0.2460 -1.8565 -1.4240
C 0.0731 -0.7053 -0.4195
N 1.2921 0.0706 -0.1796
C 1.8329 0.7476 -1.3545
C 0.9335 1.8732 -1.7953
C 0.6660 2.9320 -0.9260
C -0.1673 3.9722 -1.3143
C -0.7483 3.9669 -2.5806
C -0.4882 2.9177 -3.4524
C 0.3488 1.8760 -3.0577
H 0.6893 -0.4528 3.3626
H -0.2192 1.0461 3.5132
H 0.9119 0.8337 2.1669
H -1.4945 -1.7670 3.4316
H -2.8140 -1.3150 2.3468
H -2.3157 -0.2258 3.6432
H -1.0271 1.5160 0.6679
H -2.1450 1.5622 2.0313
H -2.5047 0.5434 0.6368
H -1.4087 -1.8015 0.5872
H 0.0571 -2.7531 2.3785
H 1.4188 -1.8993 1.7019
H -0.2885 -3.9877 0.2815
H 1.3579 -4.2160 0.8474
H 2.1814 -2.5387 -0.7640
H 1.2584 -3.7535 -1.6188
H 0.6099 -1.4748 -2.3793
H -0.7400 -2.2875 -1.6205
H -0.6532 -0.0072 -0.8392
H 2.0085 -0.5233 0.2163
H 2.0063 0.0809 -2.2087
H 2.8044 1.1547 -1.0684
H 1.1091 2.9255 0.0614
H -0.3652 4.7873 -0.6320
H -1.3995 4.7752 -2.8820
H -0.9380 2.9048 -4.4354
H 0.5469 1.0559 -3.7368

Rotational constants (GHz): 0.638, 0.289, 0.230

CC(C)(C)[C@@H]1CCCC[C@H]1NCc1ccccc1, C17H27N

45
CC(C)(C)[C@@H]1CCCC[C@H]1NCc1ccccc1
C -1.7067 2.2378 2.3519
C -1.1740 1.6431 1.0418
C -1.9651 2.3207 -0.0832
C 0.3015 2.0196 0.9122
C -1.3695 0.0922 1.0255
C -1.0633 -0.5356 2.3961
C -1.3243 -2.0345 2.4538
C -0.5239 -2.7621 1.3905
C -0.8418 -2.1765 0.0245
C -0.5676 -0.6692 -0.0530
N -0.8205 -0.1263 -1.3893
C -0.0551 -0.7290 -2.4776
C 1.4145 -0.4256 -2.3451
C 1.8585 0.8977 -2.3547
C 3.2097 1.1913 -2.2313
C 4.1393 0.1621 -2.0983
C 3.7075 -1.1579 -2.0899
C 2.3500 -1.4469 -2.2109
H -1.0968 1.9663 3.2122
H -1.7026 3.3260 2.2773
H -2.7343 1.9214 2.5444
H -1.5852 2.0437 -1.0609
H -1.8965 3.4050 0.0237
H -3.0225 2.0510 -0.0263
H 0.7033 1.7215 -0.0542
H 0.9035 1.5551 1.6952
H 0.4158 3.1011 1.0074
H -2.4363 -0.0872 0.8220
H -1.6620 -0.0507 3.1633
H -0.0142 -0.3466 2.6480
H -2.3907 -2.2204 2.2915
H -1.0850 -2.4121 3.4495
H -0.7338 -3.8329 1.4042
H 0.5449 -2.6437 1.5941
H -1.8991 -2.3481 -0.2110
H -0.2584 -2.6918 -0.7391
H 0.4980 -0.5145 0.1505
H -1.8093 -0.2068 -1.5962
H -0.4289 -0.2898 -3.4046
H -0.1822 -1.8142 -2.5685
H 1.1331 1.6947 -2.4532
H 3.5404 2.2206 -2.2407
H 5.1915 0.3904 -2.0025
H 4.4229 -1.9618 -1.9873
H 2.0150 -2.4770 -2.2019

Rotational constants (GHz): 0.592, 0.292, 0.242